**Conformers, computed (gas phase, atoms numbered as in the SMILES, hydrogens last, from a machine-learned potential, ±0.1 kcal/mol)**

O=S(=O)(c1ccc2ccccc2c1)c1ncccn1:

conformer	shape	relative energy (kcal/mol)
1	O1-S2-C4-C5 25°; O1-S2-C14-N15 -83°	0.00
2	O1-S2-C4-C5 -162°; O1-S2-C14-N15 -114°	0.01
3	O1-S2-C4-C5 29°; O1-S2-C14-N15 14°	0.01

O=S(=O)(c1ccc2ccncc2c1)[C@H]1CC[C@H]2CCCNC[C@H]2C1:

conformer	shape	relative energy (kcal/mol)
1	O1-S2-C4-C5 -164°; O1-S2-C14-C15 -54°	0.00
2	O1-S2-C4-C5 -34°; O1-S2-C14-C15 174°	0.25
3	O1-S2-C4-C5 -150°; O1-S2-C14-C15 62°	0.38
4	O1-S2-C4-C5 -151°; O1-S2-C14-C15 59°	0.38
5	O1-S2-C4-C5 -18°; O1-S2-C14-C15 -71°	0.51

O=S(=O)(c1ccc2ccncc2c1)[C@H]1CC[C@@H]2CCCNC[C@H]2C1:

conformer	shape	relative energy (kcal/mol)
1	O1-S2-C4-C5 28°; O1-S2-C14-C15 -180°; S2 on C14 equatorial; C18 on C17 equatorial; C22 on C23 equatorial	0.00
2	O1-S2-C4-C5 -168°; O1-S2-C14-C15 -55°; S2 on C14 equatorial; C18 on C17 equatorial; C22 on C23 equatorial	0.26
3	O1-S2-C4-C5 -152°; O1-S2-C14-C15 62°; S2 on C14 equatorial; C18 on C17 equatorial; C22 on C23 equatorial	0.45
4	O1-S2-C4-C5 -152°; O1-S2-C14-C15 63°; S2 on C14 equatorial; C18 on C17 equatorial; C22 on C23 equatorial	0.46
5	O1-S2-C4-C5 -151°; O1-S2-C14-C15 63°; S2 on C14 equatorial; C18 on C17 equatorial; C22 on C23 equatorial	1.59

O=S(=O)(c1ccc2ccncc2c1)C1CCCC1:

conformer	shape	relative energy (kcal/mol)
1	O1-S2-C4-C5 36°; O1-S2-C14-C15 67°	0.00
2	O1-S2-C4-C5 170°; O1-S2-C14-C15 48°	0.02
3	O1-S2-C4-C5 25°; O1-S2-C14-C15 -58°	0.64
4	O1-S2-C4-C5 -155°; O1-S2-C14-C15 -57°	0.69
5	O1-S2-C4-C5 -25°; O1-S2-C14-C15 176°	1.52

O=S(=O)(c1ccc2cncnc2c1)[C@H]1C[C@H](Cl)[C@H]2CCC[C@@H]2[C@@H]1Cl:

conformer	shape	relative energy (kcal/mol)
1	O1-S2-C4-C5 -35°; O1-S2-C14-C15 -180°; S2 on C14 axial; Cl17 on C16 equatorial; C19 on C18 equatorial; C21 on C22 equatorial; Cl24 on C23 axial	0.00
2	O1-S2-C4-C5 149°; O1-S2-C14-C15 178°; S2 on C14 axial; Cl17 on C16 equatorial; C19 on C18 equatorial; C21 on C22 equatorial; Cl24 on C23 axial	0.09
3	O1-S2-C4-C5 168°; O1-S2-C14-C15 -73°; S2 on C14 axial; Cl17 on C16 equatorial; C19 on C18 equatorial; C21 on C22 equatorial; Cl24 on C23 axial	0.47
4	O1-S2-C4-C5 -18°; O1-S2-C14-C15 -74°; S2 on C14 axial; Cl17 on C16 equatorial; C19 on C18 equatorial; C21 on C22 equatorial; Cl24 on C23 axial	0.87

O=S(=O)(c1ccc2cncnc2c1)[C@H]1C[C@H](Cl)[C@@H]2CCC[C@@H]2[C@@H]1Cl:

conformer	shape	relative energy (kcal/mol)
1	O1-S2-C4-C5 -2°; O1-S2-C14-C15 -84°; S2 on C14 equatorial; Cl17 on C16 axial; C19 on C18 equatorial; C21 on C22 axial; Cl24 on C23 equatorial	0.00
2	O1-S2-C4-C5 -4°; O1-S2-C14-C15 -85°; S2 on C14 equatorial; Cl17 on C16 axial; C19 on C18 equatorial; C21 on C22 axial; Cl24 on C23 equatorial	0.01
3	O1-S2-C4-C5 37°; O1-S2-C14-C15 61°	0.95
4	O1-S2-C4-C5 -25°; O1-S2-C14-C15 38°; S2 on C14 equatorial; Cl17 on C16 axial; C19 on C18 equatorial; C21 on C22 axial; Cl24 on C23 equatorial	2.38
5	O1-S2-C4-C5 -171°; O1-S2-C14-C15 -49°	2.61